Bonds broken and formed, calculated (gas phase, 298.15 K, bond dissociation enthalpies in kcal/mol, from a machine-learned potential, ±0.5 kcal/mol)

CN(C=O)CC(C)(C)C + ClCl (chlorine) → CN(C=O)CCl + CC(C)(C)Cl; broken C-C in CN(C=O)CC(C)(C)C 79.7, Cl-Cl in ClCl (chlorine) 57.8; formed C-Cl in CN(C=O)CCl 78.2, C-Cl in CC(C)(C)Cl 85.4; ΔH 137.5 - 163.6 = -26.1 kcal/mol

CC(O)(O)CC(=O)O + C (methane) → CCC(O)(O)CC(=O)O + [H][H] (hydrogen); broken C-H in CC(O)(O)CC(=O)O 103.6, C-H in C (methane) 104.7; formed C-C in CCC(O)(O)CC(=O)O 91.3, H-H in [H][H] (hydrogen) 104.1; ΔH 208.3 - 195.4 = 12.9 kcal/mol

N#CCSCCl + Cl (hydrogen chloride) → N#CCSC(Cl)Cl + [H][H] (hydrogen); broken C-H in N#CCSCCl 94.2, Cl-H in Cl (hydrogen chloride) 103.0; formed C-Cl in N#CCSC(Cl)Cl 72.3, H-H in [H][H] (hydrogen) 104.1; ΔH 197.2 - 176.4 = 20.8 kcal/mol